# Vibrations, computed (gas phase, harmonic)

## COC(CN(C)C)(OC)c1ccc(N)cc1, C12H20N2O2

Harmonic vibrations (cm^-1): 29, 52, 58, 96, 113, 140, 146, 154, 178, 194, 237, 255, 266, 274, 280, 295, 332, 358, 367, 382, 393, 411, 419, 466, 498, 530, 594, 633, 649, 660, 738, 767, 832, 836, 850, 875, 902, 960, 982, 1002, 1030, 1051, 1064, 1071, 1093, 1112, 1118, 1125, 1144, 1171, 1181, 1187, 1189, 1198, 1212, 1227, 1243, 1292, 1306, 1314, 1332, 1349, 1354, 1407, 1443, 1462, 1465, 1470, 1476, 1491, 1493, 1496, 1499, 1504, 1509, 1518, 1522, 1532, 1558, 1633, 1656, 1674, 2935, 2940, 2954, 3027, 3034, 3072, 3085, 3089, 3095, 3109, 3120, 3142, 3142, 3155, 3168, 3170, 3188, 3217, 3566, 3668
Zero-point energy: 8.508 eV
Entropy at 298.15 K (vibrations below 60 cm^-1 counted as 60): 548.2 J/(mol K)
Rotational constants (GHz): 0.793, 0.370, 0.309

## COC(CN)(CCc1ccccc1)OC, C12H19NO2

Harmonic vibrations (cm^-1): 22, 33, 64, 93, 99, 122, 141, 154, 187, 212, 243, 252, 288, 299, 316, 349, 390, 405, 411, 471, 504, 550, 581, 629, 654, 711, 742, 769, 779, 840, 857, 860, 926, 928, 971, 987, 1003, 1018, 1035, 1050, 1066, 1076, 1101, 1102, 1113, 1157, 1172, 1181, 1186, 1197, 1198, 1209, 1212, 1230, 1237, 1287, 1305, 1332, 1342, 1352, 1366, 1401, 1442, 1468, 1474, 1477, 1488, 1501, 1507, 1509, 1519, 1523, 1525, 1533, 1632, 1653, 1654, 3019, 3029, 3029, 3050, 3060, 3092, 3096, 3099, 3100, 3120, 3139, 3139, 3167, 3168, 3183, 3193, 3205, 3503, 3589
Zero-point energy: 8.099 eV
Entropy at 298.15 K (vibrations below 60 cm^-1 counted as 60): 526.8 J/(mol K)
Rotational constants (GHz): 1.132, 0.291, 0.272

## COC(CN)(CN)OC, C5H14N2O2

Harmonic vibrations (cm^-1): 95, 116, 122, 163, 167, 202, 223, 238, 250, 306, 319, 356, 380, 420, 462, 550, 643, 736, 860, 877, 932, 970, 1009, 1050, 1097, 1103, 1134, 1158, 1177, 1187, 1187, 1202, 1228, 1266, 1310, 1351, 1384, 1407, 1450, 1469, 1478, 1491, 1502, 1509, 1516, 1522, 1529, 1649, 1691, 3016, 3029, 3030, 3060, 3091, 3097, 3099, 3106, 3137, 3146, 3501, 3504, 3580, 3589
Zero-point energy: 5.606 eV
Entropy at 298.15 K (vibrations below 60 cm^-1 counted as 60): 423.0 J/(mol K)
Rotational constants (GHz): 1.896, 1.428, 1.159

## COC(CN)(OC)OC(C)=O, C6H13NO4

Harmonic vibrations (cm^-1): 49, 60, 79, 98, 104, 119, 149, 166, 201, 232, 256, 320, 336, 355, 398, 418, 456, 567, 592, 663, 688, 793, 836, 887, 966, 1033, 1038, 1068, 1074, 1110, 1130, 1140, 1187, 1189, 1212, 1224, 1238, 1278, 1282, 1326, 1407, 1449, 1472, 1480, 1482, 1486, 1501, 1503, 1514, 1525, 1531, 1651, 1815, 3018, 3030, 3044, 3066, 3101, 3117, 3142, 3149, 3157, 3160, 3181, 3512, 3606
Zero-point energy: 5.481 eV
Entropy at 298.15 K (vibrations below 60 cm^-1 counted as 60): 479.0 J/(mol K)
Rotational constants (GHz): 1.522, 0.933, 0.755

## COC(CN)(OC)c1ccc(C)cc1, C11H17NO2

Harmonic vibrations (cm^-1): 26, 44, 64, 101, 118, 133, 140, 168, 174, 194, 234, 263, 299, 322, 344, 360, 385, 415, 430, 472, 512, 587, 644, 648, 694, 740, 807, 834, 856, 862, 907, 972, 992, 994, 1007, 1018, 1041, 1065, 1094, 1110, 1131, 1143, 1167, 1182, 1188, 1189, 1201, 1225, 1242, 1243, 1313, 1328, 1338, 1373, 1393, 1418, 1434, 1470, 1477, 1493, 1497, 1498, 1501, 1511, 1519, 1530, 1553, 1623, 1664, 1675, 3025, 3031, 3039, 3071, 3097, 3098, 3105, 3120, 3128, 3144, 3147, 3170, 3171, 3188, 3219, 3496, 3576
Zero-point energy: 7.279 eV
Entropy at 298.15 K (vibrations below 60 cm^-1 counted as 60): 513.5 J/(mol K)
Rotational constants (GHz): 1.253, 0.436, 0.409

## COC(CNC(C)=O)(OC)C(N)=O, C7H14N2O4

Harmonic vibrations (cm^-1): 24, 49, 62, 65, 89, 97, 118, 164, 182, 187, 220, 256, 290, 314, 328, 352, 372, 416, 462, 509, 546, 586, 617, 641, 663, 677, 736, 788, 883, 954, 1009, 1042, 1059, 1093, 1107, 1114, 1155, 1174, 1184, 1187, 1211, 1228, 1248, 1289, 1306, 1384, 1408, 1419, 1472, 1479, 1481, 1495, 1497, 1506, 1512, 1517, 1524, 1561, 1603, 1749, 1758, 3028, 3044, 3047, 3056, 3099, 3121, 3132, 3133, 3152, 3156, 3162, 3593, 3601, 3744
Zero-point energy: 6.105 eV
Entropy at 298.15 K (vibrations below 60 cm^-1 counted as 60): 520.7 J/(mol K)
Rotational constants (GHz): 1.143, 0.569, 0.488